# Calculated proton affinities (gas phase, 298.15 K, machine-learned potential, ±0.6 kcal/mol)

## CC(=O)c1ccsc1C(=O)NC1CC1

ion formed: atom | proton affinity (kcal/mol)
CC(=O)c1ccsc1C(=[OH+])NC1CC1: O | 226.4

## CC(=O)c1ccsc1C(OC#N)c1nc[nH]n1

CC(=O)c1ccsc1C(OC#N)c1n[nH]c[nH+]1: N | 222.6
CC(=[OH+])c1ccsc1C(OC#N)c1nc[nH]n1: O | 213.9
CC(=O)c1ccsc1C(OC#N)c1nc[nH][nH+]1: N | 213.8

## CC(=O)c1ccsn1

CC(=O)c1ccs[nH+]1: N | 208.0
CC(=[OH+])c1ccsn1: O | 202.8

## CC(=O)c1cnc(C#CCCc2ncn[nH]2)c(C)c1

CC(=O)c1c[nH+]c(C#CCCc2ncn[nH]2)c(C)c1: N | 234.5
CC(=O)c1cnc(C#CCCc2[nH]nc[nH+]2)c(C)c1: N | 231.8
CC(=O)c1cnc(C#CCCc2nc[nH+][nH]2)c(C)c1: N | 225.3
CC(=[OH+])c1cnc(C#CCCc2ncn[nH]2)c(C)c1: O | 202.0